## Vibrations, computed (gas phase, harmonic)

### O/N=C\c1cccc2ccnc(/C=C/OC(F)(F)F)c12, C13H9F3N2O2

Harmonic vibrations (cm^-1): 15, 28, 42, 52, 79, 90, 138, 175, 190, 200, 229, 236, 267, 309, 375, 418, 440, 446, 452, 473, 483, 512, 523, 539, 583, 610, 626, 629, 678, 693, 727, 778, 803, 812, 827, 845, 863, 879, 910, 924, 931, 948, 955, 982, 1000, 1014, 1041, 1107, 1139, 1160, 1182, 1214, 1218, 1252, 1260, 1286, 1305, 1320, 1340, 1345, 1354, 1376, 1386, 1411, 1464, 1473, 1532, 1602, 1628, 1654, 1692, 1715, 3176, 3182, 3184, 3200, 3202, 3215, 3219, 3230, 3839
Zero-point energy: 128.1 kcal/mol
Entropy at 298.15 K (vibrations below 60 cm^-1 counted as 60): 552.4 J/(mol K)
Rotational constants (GHz): 0.553, 0.184, 0.144

### N#CC[C@@H](O)c1ccco1, C7H7NO2

Harmonic vibrations (cm^-1): 42, 60, 128, 185, 197, 332, 370, 386, 404, 470, 608, 625, 640, 749, 766, 834, 870, 885, 898, 935, 960, 1020, 1031, 1100, 1122, 1172, 1225, 1248, 1253, 1280, 1338, 1377, 1413, 1438, 1469, 1552, 1644, 2296, 3068, 3083, 3136, 3265, 3277, 3296, 3781
Zero-point energy: 81.8 kcal/mol
Entropy at 298.15 K (vibrations below 60 cm^-1 counted as 60): 395.9 J/(mol K)
Rotational constants (GHz): 2.256, 1.019, 0.909

### O=S(=O)(Nc1ccc2ncnnc2c1)c1ccc2nc[nH]c2c1, C14H10N6O2S

Harmonic vibrations (cm^-1): 14, 17, 32, 68, 100, 134, 159, 178, 198, 243, 256, 272, 292, 314, 359, 380, 407, 423, 439, 466, 472, 478, 518, 524, 552, 562, 590, 606, 639, 644, 648, 663, 683, 729, 776, 783, 794, 804, 809, 844, 854, 879, 887, 891, 895, 934, 947, 960, 965, 979, 988, 1003, 1032, 1085, 1106, 1140, 1146, 1163, 1194, 1209, 1219, 1263, 1264, 1290, 1301, 1324, 1328, 1348, 1378, 1410, 1414, 1430, 1465, 1480, 1482, 1515, 1531, 1532, 1552, 1611, 1622, 1667, 1667, 3192, 3203, 3207, 3209, 3210, 3219, 3228, 3254, 3555, 3676
Zero-point energy: 148.9 kcal/mol
Entropy at 298.15 K (vibrations below 60 cm^-1 counted as 60): 555.5 J/(mol K)
Rotational constants (GHz): 0.316, 0.208, 0.149

### OB(O)[C@@H]1CC[C@@H]2CCCS[C@@H]2C1, C9H17BO2S

Harmonic vibrations (cm^-1): 34, 71, 96, 106, 178, 186, 250, 286, 306, 342, 356, 400, 425, 440, 480, 494, 516, 540, 566, 622, 645, 694, 719, 769, 795, 842, 874, 899, 911, 932, 959, 974, 1009, 1022, 1038, 1048, 1070, 1089, 1096, 1101, 1126, 1157, 1174, 1195, 1208, 1248, 1264, 1269, 1288, 1312, 1314, 1327, 1339, 1360, 1368, 1370, 1386, 1393, 1399, 1410, 1428, 1486, 1488, 1492, 1497, 1502, 1508, 2978, 2987, 3008, 3012, 3025, 3030, 3039, 3047, 3051, 3057, 3071, 3080, 3084, 3095, 3110, 3848, 3880
Zero-point energy: 164.2 kcal/mol
Entropy at 298.15 K (vibrations below 60 cm^-1 counted as 60): 460.1 J/(mol K)
Rotational constants (GHz): 1.143, 0.566, 0.472

### OB(O)[C@@H]1CC[C@@H]2CCCS[C@H]2C1, C9H17BO2S

Harmonic vibrations (cm^-1): 38, 63, 79, 132, 180, 243, 258, 302, 326, 346, 350, 362, 409, 434, 458, 488, 504, 535, 540, 627, 664, 700, 754, 779, 820, 859, 875, 889, 915, 931, 968, 992, 1005, 1016, 1035, 1040, 1074, 1086, 1095, 1111, 1138, 1154, 1161, 1197, 1204, 1244, 1253, 1268, 1289, 1307, 1316, 1330, 1330, 1365, 1373, 1377, 1387, 1391, 1398, 1405, 1430, 1470, 1484, 1490, 1495, 1499, 1511, 2988, 2990, 3000, 3006, 3010, 3015, 3022, 3028, 3036, 3050, 3061, 3068, 3079, 3094, 3106, 3850, 3880
Zero-point energy: 164.2 kcal/mol
Entropy at 298.15 K (vibrations below 60 cm^-1 counted as 60): 460.2 J/(mol K)
Rotational constants (GHz): 1.199, 0.467, 0.406

### OB(O)[C@@H]1CC[C@H]2CCCS[C@@H]2C1, C9H17BO2S

Harmonic vibrations (cm^-1): 24, 61, 117, 128, 145, 213, 254, 270, 314, 333, 358, 368, 376, 427, 464, 480, 506, 523, 552, 582, 645, 699, 763, 790, 824, 862, 872, 887, 904, 939, 967, 1006, 1008, 1020, 1034, 1046, 1072, 1094, 1102, 1122, 1144, 1148, 1171, 1179, 1219, 1251, 1270, 1272, 1301, 1311, 1322, 1331, 1336, 1364, 1370, 1378, 1387, 1392, 1398, 1404, 1436, 1471, 1483, 1485, 1488, 1496, 1503, 2971, 2992, 2997, 2999, 3006, 3014, 3016, 3028, 3036, 3048, 3061, 3061, 3067, 3078, 3104, 3893, 3897
Zero-point energy: 164.0 kcal/mol
Entropy at 298.15 K (vibrations below 60 cm^-1 counted as 60): 463.2 J/(mol K)
Rotational constants (GHz): 1.448, 0.384, 0.318